# Electron affinities of radicals, computed (gas phase, 298.15 K, from a machine-learned potential, ±0.02 eV)

radical,anion,electron affinity (eV)
N#C[C]1CC(=O)NC1=O,N#C[C-]1CC(=O)NC1=O,3.134
N#CC1[CH]C(=O)NC1=O,N#CC1[CH-]C(=O)NC1=O,2.858
N#CC1CC(=O)[N]C1=O,N#CC1CC(=O)[N-]C1=O,4.738
CC(C)COC(=O)[N]CC#N,CC(C)COC(=O)[N-]CC#N,3.413
CC(C)COC(=O)N[CH]C#N,CC(C)COC(=O)N[CH-]C#N,1.585
C=C[CH]C(=O)NC[N+](=O)[O-],C=C[CH-]C(=O)NC[N+](=O)[O-],1.965
C=CCC(=O)[N]C[N+](=O)[O-],C=CCC(=O)[N-]C[N+](=O)[O-],3.603
CCCC=CC[O],CCCC=CC[O-],1.940
C=CN1CSC2(S([NH])(=O)=O)CCNC(Sc3ccccc3)CC12,C=CN1CSC2(S([NH-])(=O)=O)CCNC(Sc3ccccc3)CC12,3.826
[CH2]S(=O)(=O)c1cncc([N+](=O)[O-])c1,[CH2-]S(=O)(=O)c1cncc([N+](=O)[O-])c1,3.023
[NH]C(=O)COCC(N)=O,[NH-]C(=O)COCC(N)=O,3.676
NC(=O)[CH]OCC(N)=O,NC(=O)[CH-]OCC(N)=O,1.937